Vibrations, calculated (isolated molecules, harmonic)

[SiH3]/C=C\c1cccc(C2CC2)c1, C11H14Si

Vibrational wavenumbers, cm⁻¹: 35, 66, 80, 133, 165, 176, 202, 256, 338, 356, 388, 438, 464, 540, 557, 603, 655, 675, 708, 712, 754, 776, 795, 818, 833, 895, 902, 925, 939, 946, 959, 962, 978, 992, 1011, 1015, 1052, 1076, 1086, 1109, 1132, 1162, 1187, 1201, 1207, 1233, 1264, 1307, 1349, 1401, 1420, 1473, 1477, 1507, 1528, 1618, 1645, 1654, 2225, 2249, 2256, 3119, 3140, 3143, 3146, 3169, 3170, 3175, 3182, 3200, 3229, 3242
Zero-point energy: 555 kJ/mol
Entropy at 298.15 K (vibrations below 60 cm^-1 counted as 60): 450.9 J/(mol K)
Rotational constants (GHz): 0.977, 0.674, 0.434

[SiH3]/C=C\c1cccc(Cc2ccccc2)c1, C15H16Si

Vibrational wavenumbers, cm⁻¹: 17, 32, 42, 51, 91, 156, 174, 207, 209, 256, 298, 338, 361, 408, 436, 456, 468, 509, 558, 592, 620, 628, 652, 671, 709, 713, 723, 753, 768, 785, 824, 837, 858, 903, 926, 930, 940, 942, 958, 974, 977, 986, 992, 1004, 1011, 1016, 1019, 1050, 1097, 1111, 1160, 1171, 1183, 1192, 1199, 1209, 1229, 1259, 1298, 1337, 1346, 1354, 1364, 1402, 1469, 1483, 1492, 1516, 1532, 1618, 1633, 1645, 1652, 1656, 2234, 2245, 2261, 3040, 3086, 3116, 3138, 3169, 3170, 3171, 3172, 3179, 3186, 3195, 3200, 3207
Zero-point energy: 677 kJ/mol
Entropy at 298.15 K (vibrations below 60 cm^-1 counted as 60): 509.5 J/(mol K)
Rotational constants (GHz): 0.642, 0.393, 0.278